## Calculated bond strengths (gas phase, 298.15 K, from a machine-learned potential, ±1.9 kJ/mol)

### C#CC1CCCN1

bond	radicals formed	bond dissociation enthalpy (kJ/mol)
C-H	[C]#CC1CCCN1 + [H] (hydrogen atom)	552
C-C	[C]#C + [CH]1CCCN1	485
C-H	C#CC1[CH]CCN1 + [H] (hydrogen atom)	412
C-H	C#CC1C[CH]CN1 + [H] (hydrogen atom)	408
N-H	C#CC1CCC[N]1 + [H] (hydrogen atom)	393
C-H	C#CC1CC[CH]N1 + [H] (hydrogen atom)	382
C-H	C#C[C]1CCCN1 + [H] (hydrogen atom)	330

### C#CC1CCCN1C#N

bond	radicals formed	bond dissociation enthalpy (kJ/mol)
C-H	[C]#CC1CCCN1C#N + [H] (hydrogen atom)	558
C-C	[C]#C + N#CN1[CH]CCC1	485
C-N	C#CC1CCC[N]1 + [C]#N	453
C-H	C#CC1[CH]CCN1C#N + [H] (hydrogen atom)	415
C-H	C#CC1C[CH]CN1C#N + [H] (hydrogen atom)	412
C-H	C#CC1CC[CH]N1C#N + [H] (hydrogen atom)	391
C-H	C#C[C]1CCCN1C#N + [H] (hydrogen atom)	340